Bonds broken and formed (calculated, isolated molecules, 298.15 K, bond dissociation enthalpies in kJ/mol, machine-learned potential, ±3 kJ/mol)

CS(=O)(=O)C1CC(C=O)CCC1=O + chlorine, ClCl → CS(=O)(=O)C1CC(C=O)CC(Cl)C1=O + hydrogen chloride, Cl; broken C-H in CS(=O)(=O)C1CC(C=O)CCC1=O 378, Cl-Cl in chlorine, ClCl 242; formed C-Cl in CS(=O)(=O)C1CC(C=O)CC(Cl)C1=O 293, H-Cl in hydrogen chloride, Cl 431; ΔH 620 - 724 = -104 kJ/mol